Isomers (calculated, gas phase, 298.15 K):

**C13H17NO2S2 (±1.2 kJ/mol)**

| isomer | relative enthalpy (kJ/mol) |
| --- | --- |
| C#C[C@@H]1CCC[C@@H]1S[C@@]1(C=O)C[C@@H](C(C)=O)SN1 | 9.7 |
| C#C[C@@H]1CCC[C@@H]1S[C@]1(C=O)C[C@H](C(C)=O)SN1 | 3.2 |
| C#C[C@@H]1CCC[C@@H]1S[C@@]1(C=O)C[C@H](C(C)=O)SN1 | 0.8 |
| C#C[C@@H]1CCC[C@@H]1S[C@]1(C=O)C[C@@H](C(C)=O)SN1 | 0.0 |

**C14H13N (±3 kJ/mol)**

| isomer | relative enthalpy (kJ/mol) |
| --- | --- |
| C#Cc1ccc2cccc(N(C)C)c2c1 | 199.5 |
| C#Cc1cccc2ccc(N(C)C)cc12 | 190.7 |
| C=Cc1ccc2ccc(C3CC3)cc2n1 | 124.4 |
| c1cc(-c2ccc(C3CC3)cc2)ccn1 | 102.5 |
| C=CCc1ccc(-c2ccncc2)cc1 | 80.9 |
| CC(C)c1cccc2ccc(C#N)cc12 | 0.0 |

**C10H19NO2 (±1 kJ/mol)**

| isomer | relative enthalpy (kJ/mol) |
| --- | --- |
| CN(C)[C@@H]1OO[C@@H]2CCCCC[C@H]12 | 16.9 |
| CN(C)[C@@H]1OO[C@H]2CCCCC[C@@H]21 | 12.5 |
| CN(C)[C@@H]1OO[C@@H]2CCCCC[C@@H]12 | 7.8 |
| CN(C)[C@@H]1OO[C@H]2CCCCC[C@H]21 | 0.0 |

**C6H8N2O3 (±2 kJ/mol)**

| isomer | relative enthalpy (kJ/mol) |
| --- | --- |
| COC/C=N\OC(=O)CC#N | 247.3 |
| COC(=O)[C@@H](CCC#N)N=O | 238.5 |
| CC#CN(NC(C)=O)C(=O)O | 173.5 |
| C#C[C@@H](N)C(=O)OCC(N)=O | 121.4 |
| C[C@@H](N)c1conc1C(=O)O | 95.9 |
| NC(=O)/C=C/C=N/CC(=O)O | 0.0 |